## Computed reaction enthalpies from bond strengths (isolated molecules, 298.15 K, bond dissociation enthalpies in kJ/mol, from a machine-learned potential, ±2 kJ/mol)

C=CCCC(=O)C=CF + OO -> O=C(C=CF)CO + C=CCO: ΔH -208 kJ/mol
  broken: C-C in C=CCCC(=O)C=CF 289, O-O in OO 210
  formed: C-O in O=C(C=CF)CO 376, C-O in C=CCO 331

C=CC1CC=CCC1 + OO -> C=CO + OC1CC=CCC1: ΔH -232 kJ/mol
  broken: C-C in C=CC1CC=CCC1 417, O-O in OO 210
  formed: C-O in C=CO 459, C-O in OC1CC=CCC1 400